Calculated proton affinities (gas phase, 298.15 K, ±0.5 kcal/mol)

COc1cc(-c2ccccc2)[nH]n1

| ion formed | atom | proton affinity (kcal/mol) |
| --- | --- | --- |
| COc1cc(-c2ccccc2)[nH][nH+]1 | N | 223.4 |
| C[OH+]c1cc(-c2ccccc2)[nH]n1 | O | 188.6 |

COc1cc(Br)[nH]n1

| ion formed | atom | proton affinity (kcal/mol) |
| --- | --- | --- |
| COc1cc(Br)[nH][nH+]1 | N | 214.3 |
| C[OH+]c1cc(Br)[nH]n1 | O | 182.1 |